# Computed conformers of N=C(COC(F)(F)F)CC(=O)O (isolated molecules, atoms numbered as in the SMILES, hydrogens last, ±0.4 kJ/mol)

conformer	shape	energy above the lowest (kJ/mol)
1	N1-C2-C3-O4 5°; C2-C3-O4-C5 -169°; C3-O4-C5-F6 -178°; N1-C2-C9-C10 118°; C2-C9-C10-O11 8°; hydrogen bond N1-H···O4 2.18 Å	0.00
2	N1-C2-C3-O4 0°; C2-C3-O4-C5 107°; C3-O4-C5-F6 64°; N1-C2-C9-C10 -5°; C2-C9-C10-O11 -175°; hydrogen bond O12-H···N1 1.73 Å	0.62
3	N1-C2-C3-O4 4°; C2-C3-O4-C5 105°; C3-O4-C5-F6 64°; N1-C2-C9-C10 115°; C2-C9-C10-O11 11°; hydrogen bond N1-H···O4 2.25 Å	1.85
4	N1-C2-C3-O4 148°; C2-C3-O4-C5 172°; C3-O4-C5-F6 -61°; N1-C2-C9-C10 123°; C2-C9-C10-O11 -9°	3.77
5	N1-C2-C3-O4 -3°; C2-C3-O4-C5 -176°; C3-O4-C5-F6 -180°; N1-C2-C9-C10 92°; C2-C9-C10-O11 -138°; hydrogen bond N1-H···O4 2.18 Å	6.01

18
N=C(COC(F)(F)F)CC(=O)O conformer 1, 0.00 kJ/mol
N -1.350 -1.104 -1.268
C -0.319 -0.710 -0.643
C -0.322 -0.036 0.704
O -1.662 -0.031 1.197
C -1.864 0.742 2.274
F -3.125 0.615 2.641
F -1.622 2.032 2.031
F -1.085 0.391 3.303
C 1.033 -0.953 -1.255
C 1.800 0.306 -1.567
O 1.488 1.425 -1.252
O 2.921 0.026 -2.254
H -2.189 -0.894 -0.729
H 0.320 -0.585 1.396
H 0.053 0.981 0.599
H 1.658 -1.555 -0.591
H 0.901 -1.519 -2.174
H 3.363 0.870 -2.413

18
N=C(COC(F)(F)F)CC(=O)O conformer 2, 0.62 kJ/mol
N -0.062 -1.144 0.952
C -0.078 -0.465 -0.119
C -0.823 0.838 -0.283
O -1.495 1.206 0.920
C -0.944 2.237 1.588
F -0.982 3.369 0.885
F -1.619 2.408 2.705
F 0.339 2.012 1.889
C 0.640 -0.919 -1.358
C 1.517 -2.173 -1.318
O 2.150 -2.476 -2.293
O 1.535 -2.889 -0.202
H -0.605 -0.703 1.690
H -0.137 1.622 -0.603
H -1.586 0.727 -1.051
H 1.278 -0.113 -1.724
H -0.094 -1.086 -2.150
H 0.965 -2.449 0.471

18
N=C(COC(F)(F)F)CC(=O)O conformer 3, 1.85 kJ/mol
N -1.266 -0.730 1.273
C -0.427 -0.058 0.602
C 0.276 -0.538 -0.647
O -0.192 -1.831 -1.041
C -1.008 -1.841 -2.104
F -0.396 -1.425 -3.217
F -1.427 -3.076 -2.294
F -2.074 -1.049 -1.939
C -0.093 1.338 1.052
C 1.339 1.504 1.489
O 2.226 0.707 1.331
O 1.523 2.694 2.087
H -1.401 -1.647 0.847
H 0.140 0.181 -1.456
H 1.340 -0.631 -0.447
H -0.747 1.605 1.879
H -0.270 2.059 0.250
H 2.456 2.738 2.334

18
N=C(COC(F)(F)F)CC(=O)O conformer 4, 3.77 kJ/mol
N -0.214 1.558 2.140
C 0.028 0.826 1.131
C -1.016 0.793 0.049
O -0.334 0.611 -1.205
C -1.134 0.396 -2.257
F -1.875 -0.705 -2.121
F -1.982 1.408 -2.466
F -0.376 0.259 -3.329
C 1.261 -0.015 0.933
C 0.945 -1.470 0.704
O -0.138 -1.978 0.816
O 2.050 -2.158 0.368
H 0.522 1.469 2.839
H -1.684 -0.049 0.220
H -1.569 1.729 0.047
H 1.912 0.060 1.805
H 1.827 0.343 0.073
H 1.778 -3.077 0.252